# Vibrations of NCc1ncc2c(n1)CCCC2, C9H13N3, calculated (gas phase, harmonic)

Harmonic vibrations (cm^-1): 27, 80, 110, 162, 195, 260, 289, 325, 349, 418, 431, 439, 491, 565, 590, 620, 726, 756, 772, 838, 878, 905, 908, 921, 959, 969, 981, 1009, 1088, 1108, 1133, 1159, 1168, 1183, 1199, 1228, 1272, 1276, 1285, 1302, 1339, 1374, 1375, 1384, 1392, 1401, 1441, 1470, 1478, 1487, 1489, 1498, 1507, 1602, 1630, 1678, 3023, 3027, 3032, 3036, 3041, 3076, 3091, 3092, 3098, 3116, 3148, 3500, 3578
Zero-point energy: 566.9 kJ/mol
Entropy at 298.15 K (vibrations below 60 cm^-1 counted as 60): 422.8 J/(mol K)
Rotational constants (GHz): 2.105, 0.609, 0.487